**Calculated electron affinities of radicals (isolated molecules, 298.15 K, from a machine-learned potential, ±1.9 kJ/mol)**

radical: anion; electron affinity (kJ/mol)
- O=C[CH]C(Cl)C(=O)O: O=C[CH-]C(Cl)C(=O)O; 327.0
- O=CC[C](Cl)C(=O)O: O=CC[C-](Cl)C(=O)O; 224.3
- [O]C(=O)C(Cl)CC=O: O=CCC(Cl)C(=O)[O-]; 399.0
- [C]#CC(C)C=O: [C-]#CC(C)C=O; 318.1
- C#C[C](C)C=O: C#C[C-](C)C=O; 195.8